## Geometry, calculated (isolated molecules, Å, at the energy minimum)

### CN(c1nnn[nH]1)c1nn([C@](O)(/C=C\Cl)NC(=O)CNO)nc1F, C9H12ClFN10O3

Rotational constants (GHz): 0.246, 0.205, 0.131

36
CN(c1nnn[nH]1)c1nn([C@](O)(/C=C\Cl)NC(=O)CNO)nc1F
O 1.472 -0.527 2.310
N 0.322 1.156 1.135
H 1.045 -1.278 1.861
N -3.974 -0.664 -1.528
F -2.350 2.629 2.491
N -0.202 1.942 2.074
N 2.103 -2.892 -2.146
C -1.482 1.921 1.799
C 2.610 1.458 1.912
C 3.047 2.558 1.312
Cl 2.532 3.088 -0.247
C 1.616 0.468 1.368
N -0.565 0.595 0.309
H 1.055 -1.155 -2.498
N -2.067 -1.382 -0.795
H -3.978 2.359 0.808
H 3.789 -3.722 -1.901
O 0.783 -1.963 0.172
C -1.737 1.076 0.695
N -2.930 0.703 0.111
H 1.303 -3.389 -1.763
C 1.898 -1.486 -1.887
C -2.973 -0.394 -0.716
C -4.007 1.680 -0.038
O 3.186 -3.295 -1.288
H 2.785 -0.933 -2.189
H 2.579 0.537 -0.501
H -3.902 2.239 -0.967
N -2.523 -2.292 -1.686
H -4.954 1.153 -0.053
H 3.770 3.214 1.768
N 2.041 -0.072 0.093
N -3.654 -1.854 -2.108
H -1.159 -1.490 -0.359
H 2.990 1.214 2.892
C 1.530 -1.204 -0.441

### FC[SiH2][SiH3], CH7FSi2

Rotational constants (GHz): 6.491, 2.307, 1.858

11
FC[SiH2][SiH3]
H -1.237 1.579 1.561
H 0.255 -0.566 -2.574
C -0.285 -0.458 -1.633
F -1.237 0.554 -1.803
H -0.821 -1.389 -1.442
H 1.675 1.167 -0.572
Si -0.361 0.405 1.735
H 0.563 0.658 2.860
H 1.773 -1.164 0.004
H -1.191 -0.774 2.060
Si 0.866 -0.011 -0.198